**Weakest bonds of unstable molecules, calculated (gas phase, 298.15 K, from a machine-learned potential, ±0.5 kcal/mol)**

molecule,weakest bond,bond dissociation enthalpy (kcal/mol)
CC(OO)OC(F)(F)F,O-O,44.4